## Bond dissociation enthalpy by substituent, calculated (isolated molecules, 298.15 K, ±0.03 eV)

substituent	molecule	product	bond dissociation enthalpy (eV)
amino	NCOC(=O)C(O)Cc1ccccc1	NCOC(=O)[C](O)Cc1ccccc1 + [H]	3.569
nitro	O=C(OC[N+](=O)[O-])C(O)Cc1ccccc1	O=C(OC[N+](=O)[O-])[C](O)Cc1ccccc1 + [H]	3.583
carbamoyl	NC(=O)COC(=O)C(O)Cc1ccccc1	NC(=O)COC(=O)[C](O)Cc1ccccc1 + [H]	3.584
methoxycarbonyl	COC(=O)COC(=O)C(O)Cc1ccccc1	COC(=O)COC(=O)[C](O)Cc1ccccc1 + [H]	3.586
fluoro	O=C(OCF)C(O)Cc1ccccc1	O=C(OCF)[C](O)Cc1ccccc1 + [H]	3.598
methoxy	COCOC(=O)C(O)Cc1ccccc1	COCOC(=O)[C](O)Cc1ccccc1 + [H]	3.611
acetamido	CC(=O)NCOC(=O)C(O)Cc1ccccc1	CC(=O)NCOC(=O)[C](O)Cc1ccccc1 + [H]	3.614
trifluoromethyl	O=C(OCC(F)(F)F)C(O)Cc1ccccc1	O=C(OCC(F)(F)F)[C](O)Cc1ccccc1 + [H]	3.624
H	COC(=O)C(O)Cc1ccccc1	COC(=O)[C](O)Cc1ccccc1 + [H]	3.640
ethyl	CCCOC(=O)C(O)Cc1ccccc1	CCCOC(=O)[C](O)Cc1ccccc1 + [H]	3.641
cyclopropyl	O=C(OCC1CC1)C(O)Cc1ccccc1	O=C(OCC1CC1)[C](O)Cc1ccccc1 + [H]	3.642
aminomethyl	NCCOC(=O)C(O)Cc1ccccc1	NCCOC(=O)[C](O)Cc1ccccc1 + [H]	3.656